## Conformers, computed (isolated molecules, atoms numbered as in the SMILES, hydrogens last, ±0.004 eV)

### C[C@]1(COB(O)[C@H]2SCC[C@H](Cl)[C@H]2C(F)(F)F)CSCO1

| conformer | shape | energy above the lowest (eV) |
| --- | --- | --- |
| 1 | C1-C2-C3-O4 178°; C2-C3-O4-B5 -100°; C3-O4-B5-O6 -13°; O4-B5-O6-H27 173°; O4-B5-C7-S8 -146°; B5 on C7 axial; Cl12 on C11 equatorial; C14 on C13 equatorial | 0.000 |
| 2 | C1-C2-C3-O4 180°; C2-C3-O4-B5 -90°; C3-O4-B5-O6 13°; O4-B5-O6-H27 19°; O4-B5-C7-S8 -85°; B5 on C7 axial; Cl12 on C11 equatorial; C14 on C13 equatorial; hydrogen bond O6-H···O21 1.98 Å | 0.043 |
| 3 | C1-C2-C3-O4 178°; C2-C3-O4-B5 -113°; C3-O4-B5-O6 0°; O4-B5-O6-H27 -176°; O4-B5-C7-S8 -67°; B5 on C7 axial; Cl12 on C11 equatorial; C14 on C13 equatorial | 0.124 |
| 4 | C1-C2-C3-O4 -176°; C2-C3-O4-B5 -88°; C3-O4-B5-O6 19°; O4-B5-O6-H27 11°; O4-B5-C7-S8 -25°; hydrogen bond O6-H···O21 1.90 Å | 0.293 |
| 5 | C1-C2-C3-O4 -64°; C2-C3-O4-B5 -102°; C3-O4-B5-O6 -4°; O4-B5-O6-H27 -1°; O4-B5-C7-S8 -74° | 0.410 |

### C[C@]1(COB(O)[C@H]2SCC[C@H](Cl)[C@@H]2C(F)(F)F)CSCO1

| conformer | shape | energy above the lowest (eV) |
| --- | --- | --- |
| 1 | C1-C2-C3-O4 41°; C2-C3-O4-B5 80°; C3-O4-B5-O6 -14°; O4-B5-O6-H27 -10°; O4-B5-C7-S8 -86°; B5 on C7 axial; Cl12 on C11 equatorial; C14 on C13 axial; hydrogen bond O6-H···O21 1.86 Å | 0.000 |
| 2 | C1-C2-C3-O4 176°; C2-C3-O4-B5 174°; C3-O4-B5-O6 -3°; O4-B5-O6-H27 -180°; O4-B5-C7-S8 -88° | 0.070 |

### C[C@]1(COB(O)[C@@H]2SCC[C@H](Cl)[C@@H]2C(F)(F)F)CSCO1

| conformer | shape | energy above the lowest (eV) |
| --- | --- | --- |
| 1 | C1-C2-C3-O4 57°; C2-C3-O4-B5 -103°; C3-O4-B5-O6 2°; O4-B5-O6-H27 179°; O4-B5-C7-S8 48°; B5 on C7 axial; Cl12 on C11 axial; C14 on C13 equatorial | 0.000 |
| 2 | C1-C2-C3-O4 -178°; C2-C3-O4-B5 -103°; C3-O4-B5-O6 -10°; O4-B5-O6-H27 179°; O4-B5-C7-S8 -13°; B5 on C7 equatorial; Cl12 on C11 equatorial; C14 on C13 axial | 0.063 |
| 3 | C1-C2-C3-O4 -68°; C2-C3-O4-B5 169°; C3-O4-B5-O6 -3°; O4-B5-O6-H27 -179°; O4-B5-C7-S8 -4°; B5 on C7 equatorial; Cl12 on C11 equatorial; C14 on C13 axial | 0.079 |

### C[C@]1(COC(=O)[C@H]2CC[C@@H](Cl)C2)C[C@H](C(F)F)OCO1

| conformer | shape | energy above the lowest (eV) |
| --- | --- | --- |
| 1 | C1-C2-C3-O4 -170°; C2-C3-O4-C5 180°; C3-O4-C5-O6 -1°; O4-C5-C7-C8 178°; C13-C14-C15-F16 55°; C1 on C2 equatorial; C3 on C2 axial; C15 on C14 equatorial | 0.000 |
| 2 | C1-C2-C3-O4 66°; C2-C3-O4-C5 -102°; C3-O4-C5-O6 -2°; O4-C5-C7-C8 -51°; C13-C14-C15-F16 56°; C1 on C2 equatorial; C3 on C2 axial; C15 on C14 equatorial | 0.030 |
| 3 | C1-C2-C3-O4 -66°; C2-C3-O4-C5 175°; C3-O4-C5-O6 0°; O4-C5-C7-C8 46°; C13-C14-C15-F16 62° | 0.066 |
| 4 | C1-C2-C3-O4 -175°; C2-C3-O4-C5 -164°; C3-O4-C5-O6 -5°; O4-C5-C7-C8 -169°; C13-C14-C15-F16 -54° | 0.075 |
| 5 | C1-C2-C3-O4 60°; C2-C3-O4-C5 175°; C3-O4-C5-O6 -1°; O4-C5-C7-C8 168°; C13-C14-C15-F16 179°; C1 on C2 equatorial; C3 on C2 axial; C15 on C14 equatorial | 0.097 |

### C[C@]1(COC(=O)[C@H]2CC[C@@H](Cl)C2)C[C@@H](C(F)F)OCO1

| conformer | shape | energy above the lowest (eV) |
| --- | --- | --- |
| 1 | C1-C2-C3-O4 176°; C2-C3-O4-C5 -100°; C3-O4-C5-O6 -15°; O4-C5-C7-C8 177°; C13-C14-C15-F16 51°; C1 on C2 axial; C3 on C2 equatorial; C15 on C14 equatorial | 0.000 |
| 2 | C1-C2-C3-O4 -67°; C2-C3-O4-C5 178°; C3-O4-C5-O6 -3°; O4-C5-C7-C8 165°; C13-C14-C15-F16 50°; C1 on C2 axial; C3 on C2 equatorial; C15 on C14 equatorial | 0.043 |
| 3 | C1-C2-C3-O4 55°; C2-C3-O4-C5 -101°; C3-O4-C5-O6 1°; O4-C5-C7-C8 -178°; C13-C14-C15-F16 52°; C1 on C2 axial; C3 on C2 equatorial; C15 on C14 equatorial | 0.049 |
| 4 | C1-C2-C3-O4 -63°; C2-C3-O4-C5 -122°; C3-O4-C5-O6 0°; O4-C5-C7-C8 -65°; C13-C14-C15-F16 51°; C1 on C2 axial; C3 on C2 equatorial; C15 on C14 equatorial | 0.088 |
| 5 | C1-C2-C3-O4 -180°; C2-C3-O4-C5 -116°; C3-O4-C5-O6 -3°; O4-C5-C7-C8 -172°; C13-C14-C15-F16 54° | 0.117 |

### C[C@]1(COC(=O)[C@@H]2CC[C@H](Cl)C2)C[C@H](C(F)F)OCO1

| conformer | shape | energy above the lowest (eV) |
| --- | --- | --- |
| 1 | C1-C2-C3-O4 -66°; C2-C3-O4-C5 -157°; C3-O4-C5-O6 -6°; O4-C5-C7-C8 -19°; C13-C14-C15-F16 -180°; C1 on C2 equatorial; C3 on C2 axial; C15 on C14 equatorial | 0.000 |
| 2 | C1-C2-C3-O4 63°; C2-C3-O4-C5 -129°; C3-O4-C5-O6 1°; O4-C5-C7-C8 162°; C13-C14-C15-F16 56°; C1 on C2 equatorial; C3 on C2 axial; C15 on C14 equatorial | 0.015 |
| 3 | C1-C2-C3-O4 -128°; C2-C3-O4-C5 85°; C3-O4-C5-O6 -5°; O4-C5-C7-C8 158°; C13-C14-C15-F16 -51°; C1 on C2 equatorial; C3 on C2 axial; C15 on C14 equatorial | 0.063 |
| 4 | C1-C2-C3-O4 -65°; C2-C3-O4-C5 178°; C3-O4-C5-O6 1°; O4-C5-C7-C8 -172°; C13-C14-C15-F16 -56° | 0.072 |
| 5 | C1-C2-C3-O4 -172°; C2-C3-O4-C5 102°; C3-O4-C5-O6 -7°; O4-C5-C7-C8 2°; C13-C14-C15-F16 178°; C1 on C2 equatorial; C3 on C2 axial; C15 on C14 equatorial | 0.123 |